**Computed reaction enthalpies from bond strengths (gas phase, 298.15 K, bond dissociation enthalpies in kcal/mol, ±0.5 kcal/mol)**

Fc1ccncc1C(F)(F)F + S (hydrogen sulfide) -> FC(F)(F)c1cnccc1S + F (hydrogen fluoride): ΔH -7.9 kcal/mol
  broken: C-F in Fc1ccncc1C(F)(F)F 125.1, S-H in S (hydrogen sulfide) 90.9
  formed: C-S in FC(F)(F)c1cnccc1S 87.6, F-H in F (hydrogen fluoride) 136.3

Fc1cnccc1S + [H][H] (hydrogen) -> S (hydrogen sulfide) + Fc1cccnc1 (3-fluoropyridine): ΔH -11.2 kcal/mol
  broken: S-C in Fc1cnccc1S 90.2, H-H in [H][H] (hydrogen) 104.1
  formed: S-H in S (hydrogen sulfide) 90.9, C-H in Fc1cccnc1 (3-fluoropyridine) 114.6

N#Cc1ccncc1C(N)=O + ClCl (chlorine) -> NC(=O)Cl + N#Cc1ccncc1Cl: ΔH -22.4 kcal/mol
  broken: C-C in N#Cc1ccncc1C(N)=O 100.6, Cl-Cl in ClCl (chlorine) 57.8
  formed: C-Cl in NC(=O)Cl 84.4, C-Cl in N#Cc1ccncc1Cl 96.4

N#Cc1ccncc1C1CC1 + BrBr (bromine) -> N#Cc1ccncc1Br + BrC1CC1 (bromocyclopropane): ΔH 2.3 kcal/mol
  broken: C-C in N#Cc1ccncc1C1CC1 115.5, Br-Br in BrBr (bromine) 46.0
  formed: C-Br in N#Cc1ccncc1Br 81.7, C-Br in BrC1CC1 (bromocyclopropane) 77.5

N#Cc1ccncc1CO + [H][H] (hydrogen) -> N#Cc1ccncc1 + CO (methanol): ΔH -5.3 kcal/mol
  broken: C-C in N#Cc1ccncc1CO 101.6, H-H in [H][H] (hydrogen) 104.1
  formed: C-H in N#Cc1ccncc1 115.0, C-H in CO (methanol) 96.0